# Computed bond strengths (isolated molecules, 298.15 K, machine-learned potential, ±2 kJ/mol)

## CCN(C)C(=O)CS(C)(=O)=O

| bond | radicals formed | bond dissociation enthalpy (kJ/mol) |
| --- | --- | --- |
| C-H | [CH2]S(=O)(=O)CC(=O)N(C)CC + [H] | 437.0 |
| C-H | [CH2]CN(C)C(=O)CS(C)(=O)=O + [H] | 426.4 |
| C-H | CCN(C)C(=O)[CH]S(C)(=O)=O + [H] | 423.4 |
| C-N | CC[N]C + CS(=O)(=O)C[C]=O | 398.6 |
| C-H | C[CH]N(C)C(=O)CS(C)(=O)=O + [H] | 392.9 |
| C-H | [CH2]N(CC)C(=O)CS(C)(=O)=O + [H] | 389.6 |
| C-N | [CH2]C + C[N]C(=O)CS(C)(=O)=O | 379.4 |
| C-N | CC[N]C(=O)CS(C)(=O)=O + [CH3] | 375.2 |
| C-C | CCN(C)[C]=O + [CH2]S(C)(=O)=O | 371.8 |
| C-C | [CH3] + [CH2]N(C)C(=O)CS(C)(=O)=O | 348.2 |
| C-S | CCN(C)C(=O)C[S](=O)=O + [CH3] | 311.6 |
| C-S | [CH2]C(=O)N(C)CC + C[S](=O)=O | 290.9 |

## C#CC(C)CNC(C)=O

| bond | radicals formed | bond dissociation enthalpy (kJ/mol) |
| --- | --- | --- |
| C-H | [C]#CC(C)CNC(C)=O + [H] | 555.5 |
| C-C | [C]#C + C[CH]CNC(C)=O | 524.0 |
| N-H | C#CC(C)C[N]C(C)=O + [H] | 452.9 |
| C-H | C#CC([CH2])CNC(C)=O + [H] | 429.2 |
| C-H | C#CC(C)CNC([CH2])=O + [H] | 411.8 |
| C-N | C#CC([CH2])C + CC([NH])=O | 411.1 |
| C-N | C#CC(C)C[NH] + C[C]=O | 406.1 |
| C-H | C#CC(C)[CH]NC(C)=O + [H] | 394.6 |
| C-C | C#CC(C)CN[C]=O + [CH3] | 371.4 |
| C-H | C#C[C](C)CNC(C)=O + [H] | 370.3 |
| C-C | C#C[CH]CNC(C)=O + [CH3] | 336.6 |
| C-C | C#C[CH]C + [CH2]NC(C)=O | 304.7 |

## BrC(=CC1CC1)C1CC1

| bond | radicals formed | bond dissociation enthalpy (kJ/mol) |
| --- | --- | --- |
| C-C | [CH]=C(Br)C1CC1 + [CH]1CC1 | 462.7 |
| C-C | Br[C]=CC1CC1 + [CH]1CC1 | 461.7 |
| C-H | BrC(=CC1CC1)C1[CH]C1 + [H] | 460.0 |
| C-H | BrC(=CC1[CH]C1)C1CC1 + [H] | 454.4 |
| C-H | BrC(=[C]C1CC1)C1CC1 + [H] | 442.3 |
| C-H | BrC(=CC1CC1)[C]1CC1 + [H] | 400.4 |
| C-H | BrC(=C[C]1CC1)C1CC1 + [H] | 398.6 |
| C-Br | [Br] + [C](=CC1CC1)C1CC1 | 334.7 |